Heats of reaction (computed, isolated molecules, 298.15 K, ±0.03 eV):

reaction                                                                                                              type                                                   heat of reaction (eV)
O=Cc1nccnn1 + hydrogen peroxide, OO ⇌ O=C(O)c1nccnn1 + water, O                                                       oxidation of the C(=O)-H group with hydrogen peroxide  -3.751
COCc1cn(Cn2cnc(CCC3COCO3)n2)c(C)n1 + chlorine, ClCl ⇌ COCc1cn(Cn2cnc(C(Cl)CC3COCO3)n2)c(C)n1 + hydrogen chloride, Cl  chlorination of a saturated carbon                     -1.300
COCc1cn(Cn2cnc(CCC3COCO3)n2)c(C)n1 + chlorine, ClCl ⇌ COCc1cn(Cn2nc(CCC3COCO3)nc2Cl)c(C)n1 + hydrogen chloride, Cl    chlorination of the aromatic ring                      -1.199
C#CCC=C(C)CC#N + chlorine, ClCl ⇌ C#CCC=C(CCl)CC#N + hydrogen chloride, Cl                                            chlorination of a saturated carbon                     -1.161
C#CCC=C(C)CC#N + methane, C ⇌ C#CCC=C(C)CC + hydrogen cyanide, C#N                                                    exchange of groups with methane                        0.418
CC(=O)CC1=CC(C(C)=O)C1 + methane, C ⇌ ethane, CC + CC(=O)C1C=C(CC=O)C1                                                exchange of groups with methane                        0.444
CC(=O)CC1=CC(C(C)=O)C1 + hydrogen chloride, Cl ⇌ CC(=O)CC1CC(C(C)=O)C1Cl                                              addition of hydrogen chloride to the C=C bond          -0.851